## Reaction energies (computed, isolated molecules, 298.15 K, machine-learned potential, ±0.9 kcal/mol)

reaction: type; ΔH (kcal/mol)
O=CC=CC=CC=CCc1ccccc1 + C=CC=C (1,3-butadiene) → O=CC=CC1CC=CCC1C=CCc1ccccc1: Diels-Alder reaction with 1,3-butadiene; -31.9
O=CC=CC=CC=CCc1ccccc1 + O[N+](=O)[O-] (nitric acid) → O=CC=CC=CC=CCc1ccccc1[N+](=O)[O-] + O (water): nitration of the aromatic ring with nitric acid; -25.0
O=CC=CC=CC=CCc1ccccc1 + O (water) → OC(O)C=CC=CC=CCc1ccccc1: hydration of the carbonyl group; -1.9
O=CC=CC=CC=CCc1ccccc1 + O (water) → O=CC=CC=CCC(O)Cc1ccccc1: addition of water to the C=C bond; -4.6